Bond dissociation enthalpy by substituent, computed (gas phase, 298.15 K, ±0.5 kcal/mol)

substituent	molecule	product	bond dissociation enthalpy (kcal/mol)
ethynyl	C#CC=C=CCS	C#CC=C=[C]CS + [H]	83.5
4-pyridyl	SCC=C=Cc1ccncc1	SC[C]=C=Cc1ccncc1 + [H]	84.0
mercapto	SC=C=CCS	SC=C=[C]CS + [H]	85.4
carbamoyl	NC(=O)C=C=CCS	NC(=O)C=C=[C]CS + [H]	87.3
oxiranyl	SCC=C=CC1CO1	SC[C]=C=CC1CO1 + [H]	87.8
methoxycarbonyl	COC(=O)C=C=CCS	COC(=O)C=C=[C]CS + [H]	88.1
H	C=C=CCS	C=C=[C]CS + [H]	89.8

substituent	molecule	product	bond dissociation enthalpy (kcal/mol)
dimethylamino	CN(C)COC(=O)C(N)Br	CN(C)CO[C]=O + N[CH]Br	87.2
fluoro	NC(Br)C(=O)OCF	N[CH]Br + O=[C]OCF	88.2
methylthio	CSCOC(=O)C(N)Br	CSCO[C]=O + N[CH]Br	88.5
aminomethyl	NCCOC(=O)C(N)Br	NCCO[C]=O + N[CH]Br	88.8
methyl	CCOC(=O)C(N)Br	CCO[C]=O + N[CH]Br	88.8
chloro	NC(Br)C(=O)OCCl	N[CH]Br + O=[C]OCCl	88.9
ethynyl	C#CCOC(=O)C(N)Br	C#CCO[C]=O + N[CH]Br	88.9
tert-butyl	CC(C)(C)COC(=O)C(N)Br	CC(C)(C)CO[C]=O + N[CH]Br	89.1
benzyl	NC(Br)C(=O)OCCc1ccccc1	N[CH]Br + O=[C]OCCc1ccccc1	89.1
mercapto	NC(Br)C(=O)OCS	N[CH]Br + O=[C]OCS	89.1
bromo	NC(Br)C(=O)OCBr	N[CH]Br + O=[C]OCBr	89.1
ethyl	CCCOC(=O)C(N)Br	CCCO[C]=O + N[CH]Br	89.2
hydroxy	NC(Br)C(=O)OCO	N[CH]Br + O=[C]OCO	89.4
acetamido	CC(=O)NCOC(=O)C(N)Br	CC(=O)NCO[C]=O + N[CH]Br	89.4
trifluoromethyl	NC(Br)C(=O)OCC(F)(F)F	N[CH]Br + O=[C]OCC(F)(F)F	89.6
methoxycarbonyl	COC(=O)COC(=O)C(N)Br	COC(=O)CO[C]=O + N[CH]Br	89.9
cyano	N#CCOC(=O)C(N)Br	N#CCO[C]=O + N[CH]Br	89.9
hydroxymethyl	NC(Br)C(=O)OCCO	N[CH]Br + O=[C]OCCO	90.0
methylsulfonyl	CS(=O)(=O)COC(=O)C(N)Br	CS(=O)(=O)CO[C]=O + N[CH]Br	90.1
carbamoyl	NC(=O)COC(=O)C(N)Br	NC(=O)CO[C]=O + N[CH]Br	90.6

substituent	molecule	product	bond dissociation enthalpy (kcal/mol)
tert-butyl	CC(C)(C)CC(O)CC#N	CC(C)(C)C[CH]CC#N + [OH]	95.6
benzyl	N#CCC(O)CCc1ccccc1	N#CC[CH]CCc1ccccc1 + [OH]	96.1
chloro	N#CCC(O)CCl	N#CC[CH]CCl + [OH]	96.3
isopropyl	CC(C)CC(O)CC#N	CC(C)C[CH]CC#N + [OH]	96.5
methylsulfonyl	CS(=O)(=O)CC(O)CC#N	CS(=O)(=O)C[CH]CC#N + [OH]	96.8
nitro	N#CCC(O)C[N+](=O)[O-]	N#CC[CH]C[N+](=O)[O-] + [OH]	96.8
cyclopropyl	N#CCC(O)CC1CC1	N#CC[CH]CC1CC1 + [OH]	97.1
methylthio	CSCC(O)CC#N	CSC[CH]CC#N + [OH]	97.2
methyl	CCC(O)CC#N	CC[CH]CC#N + [OH]	97.2
vinyl	C=CCC(O)CC#N	C=CC[CH]CC#N + [OH]	97.6
formyl	N#CCC(O)CC=O	N#CC[CH]CC=O + [OH]	98.1
methoxycarbonyl	COC(=O)CC(O)CC#N	COC(=O)C[CH]CC#N + [OH]	98.3
acetyl	CC(=O)CC(O)CC#N	CC(=O)C[CH]CC#N + [OH]	98.4
dimethylamino	CN(C)CC(O)CC#N	CN(C)C[CH]CC#N + [OH]	98.4
acetoxy	CC(=O)OCC(O)CC#N	CC(=O)OC[CH]CC#N + [OH]	98.5
methoxy	COCC(O)CC#N	COC[CH]CC#N + [OH]	98.5
ethynyl	C#CCC(O)CC#N	C#CC[CH]CC#N + [OH]	98.5
carboxy	N#CCC(O)CC(=O)O	N#CC[CH]CC(=O)O + [OH]	98.7
carbamoyl	N#CCC(O)CC(N)=O	N#CC[CH]CC(N)=O + [OH]	99.6
acetamido	CC(=O)NCC(O)CC#N	CC(=O)NC[CH]CC#N + [OH]	99.7